Computed geometry (isolated molecules, Å, at the energy minimum)

17
C8H5F3S
C -0.90 -0.46 1.01
C 1.65 -1.17 1.31
C -1.15 0.27 -0.28
C -1.38 0.93 -2.65
C 0.50 -0.85 1.18
H -1.86 2.18 0.41
H -1.20 0.18 1.83
C -1.62 1.54 -0.43
C -1.76 1.92 -1.79
F 3.84 -0.47 1.55
H -1.38 0.94 -3.73
H -1.52 -1.36 1.07
H -2.11 2.89 -2.12
F 3.48 -2.26 0.42
C 3.05 -1.54 1.46
F 3.25 -2.27 2.56
S -0.87 -0.47 -1.81
SMILES: FC(F)(F)C#CCc1cccs1

14
C5H2F6O
H 1.02 0.99 2.20
F -1.50 -1.04 1.83
C -0.38 -0.57 2.38
C 0.05 -0.03 -3.05
F 0.51 -1.56 2.40
O 1.06 -0.12 -2.12
F -0.66 -0.27 3.66
F -0.93 -0.88 -2.78
F 0.58 -0.32 -4.21
H -0.62 1.42 1.74
C 0.46 0.38 0.27
C 0.72 0.14 -0.88
C 0.14 0.65 1.66
F -0.46 1.19 -3.09
SMILES: FC(F)(F)CC#COC(F)(F)F

15
C5H2F6O2
C 0.36 -0.91 1.27
F -0.18 1.93 -3.11
O 0.29 -1.48 2.45
F 0.07 -1.37 4.59
H 1.12 -0.52 -1.81
O -0.78 0.31 -1.69
F 1.11 0.24 3.60
C 0.55 0.14 -1.16
F -2.07 0.90 -3.32
F -1.02 0.05 3.39
H 1.04 1.11 -1.11
C 0.11 -0.62 3.51
C -0.81 0.75 -2.96
F -0.23 -0.10 -3.81
C 0.43 -0.44 0.17
SMILES: FC(F)(F)OC#CCOC(F)(F)F